Calculated bond lengths and angles (gas phase, atoms numbered as in the SMILES, hydrogens last)

O=C(O)[C@@H]1Cc2nnsc2C1:

bond: length (Å)
- O1=C2: 1.202
- C2-O3: 1.348
- C2-C4: 1.503
- C4-C5: 1.558
- C5-C6: 1.496
- C6:N7: 1.356
- N7:N8: 1.287
- N8:S9: 1.708
- S9:C10: 1.680
- C10-C11: 1.497
- C11-C4: 1.547
- C10:C6: 1.367

angle: value (degrees)
- O1-C2-O3: 122.9
- O1-C2-C4: 126.1
- O3-C2-C4: 111.1
- C2-C4-C5: 112.4
- C2-C4-C11: 113.1
- C5-C4-C11: 107.5
- C4-C5-C6: 100.8
- C5-C6-N7: 132.0
- C5-C6-C10: 112.5
- N7-C6-C10: 115.5
- C6-N7-N8: 112.9
- N7-N8-S9: 111.5
- N8-S9-C10: 92.4
- S9-C10-C11: 140.2

O=C(O)[C@@H]1N[C@@H](Cl)C[C@](O)(/C=N/O)O1:

bond: length (Å)
- O1=C2: 1.198
- C2-O3: 1.334
- C2-C4: 1.521
- C4-N5: 1.439
- N5-C6: 1.417
- C6-Cl7: 1.838
- C6-C8: 1.522
- C8-C9: 1.530
- C9-O10: 1.383
- C9-C11: 1.506
- C11=N12: 1.268
- N12-O13: 1.387
- C9-O14: 1.435
- O14-C4: 1.413

angle: value (degrees)
- O1-C2-O3: 123.2
- O1-C2-C4: 121.4
- O3-C2-C4: 115.4
- C2-C4-N5: 109.0
- C2-C4-O14: 108.8
- N5-C4-O14: 109.7
- C4-N5-C6: 112.6
- N5-C6-Cl7: 113.3
- N5-C6-C8: 109.5
- Cl7-C6-C8: 110.4
- C6-C8-C9: 113.9
- C8-C9-O10: 109.7
- C8-C9-C11: 110.8
- C8-C9-O14: 109.4

O=C(O)[C@@H]1N[C@@](O)(CCO)CCO1:

bond: length (Å)
- O1=C2: 1.202
- C2-O3: 1.335
- C2-C4: 1.544
- C4-N5: 1.439
- N5-C6: 1.443
- C6-O7: 1.443
- C6-C8: 1.524
- C8-C9: 1.521
- C9-O10: 1.412
- C6-C11: 1.524
- C11-C12: 1.513
- C12-O13: 1.436
- O13-C4: 1.405

angle: value (degrees)
- O1-C2-O3: 122.5
- O1-C2-C4: 123.0
- O3-C2-C4: 114.3
- C2-C4-N5: 114.5
- C2-C4-O13: 110.7
- N5-C4-O13: 112.4
- C4-N5-C6: 116.1
- N5-C6-O7: 113.3
- N5-C6-C8: 107.9
- N5-C6-C11: 107.1
- O7-C6-C8: 110.1
- O7-C6-C11: 105.1
- C8-C6-C11: 113.5
- C6-C8-C9: 114.8